## Acidities (calculated, isolated molecules, 298.15 K, machine-learned potential, ±1.9 kJ/mol)

### NCc1coc(Cl)n1

| ion formed | atom | deprotonation enthalpy (kJ/mol) |
| --- | --- | --- |
| [NH-]Cc1coc(Cl)n1 | N | 1631 |

### NCc1coc(F)n1

| ion formed | atom | deprotonation enthalpy (kJ/mol) |
| --- | --- | --- |
| [NH-]Cc1coc(F)n1 | N | 1632 |

### NCc1coc(N)n1

| ion formed | atom | deprotonation enthalpy (kJ/mol) |
| --- | --- | --- |
| [NH-]c1nc(CN)co1 | N | 1483 |
| [NH-]Cc1coc(N)n1 | N | 1646 |